Enthalpies of isomers of C6H9ClO4S (calculated, isolated molecules, 298.15 K, machine-learned potential, ±2 kJ/mol)

{"isomer": "CS(=O)(=O)COC(=O)/C=C/CCl", "relative_enthalpy_kj_per_mol": 51.5}
{"isomer": "CS(=O)(=O)CC(=O)C(=O)CCCl", "relative_enthalpy_kj_per_mol": 34.7}
{"isomer": "CS(=O)(=O)CC(=O)/C=C(\\O)CCl", "relative_enthalpy_kj_per_mol": 14.6}
{"isomer": "C[S@](=O)CC(=O)OC(=O)CCCl", "relative_enthalpy_kj_per_mol": 0.0}